Deprotonation enthalpy by substituent (calculated, gas phase, 298.15 K, ±2 kJ/mol)

{"substituent": "acetyl", "molecule": "CC(=O)CNCc1ccccc1", "product": "CC(=O)C[N-]Cc1ccccc1", "deprotonation_enthalpy_kj_per_mol": 1568.1}
{"substituent": "methoxy", "molecule": "COCNCc1ccccc1", "product": "COC[N-]Cc1ccccc1", "deprotonation_enthalpy_kj_per_mol": 1569.9}
{"substituent": "tert-butyl", "molecule": "CC(C)(C)CNCc1ccccc1", "product": "CC(C)(C)C[N-]Cc1ccccc1", "deprotonation_enthalpy_kj_per_mol": 1588.0}
{"substituent": "ethynyl", "molecule": "C#CCNCc1ccccc1", "product": "C#CC[N-]Cc1ccccc1", "deprotonation_enthalpy_kj_per_mol": 1593.9}
{"substituent": "ethyl", "molecule": "CCCNCc1ccccc1", "product": "CCC[N-]Cc1ccccc1", "deprotonation_enthalpy_kj_per_mol": 1596.8}